Relaxed molecules: computed positions (Å); atoms in the order of the SMILES, hydrogens last

{"atoms": ["N", "C", "C", "C", "C", "C", "F", "F", "F", "O", "N", "H"],
 "positions": [[0.141, 3.522, -2.024], [0.004, 2.45, -1.613], [-0.134, 1.144, -1.053], [0.311, 0.696, 0.221], [-0.08, -0.596, 0.22], [0.056, -1.684, 1.238], [0.692, -1.209, 2.306], [-1.133, -2.137, 1.623], [0.749, -2.712, 0.758], [-0.7, -0.916, -0.926], [-0.734, 0.195, -1.738], [0.824, 1.245, 0.986]]}

Bonds of each atom but hydrogen, with their lengths:
N1: C2 1.156
C2: N1 1.156, C3 1.428
C3: C2 1.428, C4 1.422, N11 1.315
C4: C3 1.422, C5 1.350, H12 1.072
C5: C4 1.350, C6 1.496, O10 1.342
C6: C5 1.496, F7 1.331, F8 1.329, F9 1.329
F7: C6 1.331
F8: C6 1.329
F9: C6 1.329
O10: C5 1.342, N11 1.377
N11: C3 1.315, O10 1.377

Triple bond: N1#C2
Aromatic bonds: C3:C4, C3:N11, C4:C5, C5:O10, O10:N11

SMILES: N#Cc1cc(C(F)(F)F)on1

---

{"atoms": ["O", "C", "N", "C", "S", "C", "C", "C", "C", "C", "S", "H", "H", "H", "H", "H", "H", "H", "H", "H"],
 "positions": [[-0.942, -0.027, 3.551], [-0.188, 0.375, 2.689], [-0.396, 0.218, 1.353], [-1.636, -0.374, 0.926], [-3.011, 0.812, 0.806], [0.376, 0.972, 0.384], [0.874, 0.122, -0.742], [0.716, 0.34, -2.082], [1.338, -0.658, -2.883], [1.946, -1.619, -2.128], [1.772, -1.315, -0.451], [0.753, 0.896, 2.914], [-1.904, -1.158, 1.625], [-1.507, -0.792, -0.07], [-3.136, 0.97, 2.129], [-0.237, 1.775, -0.035], [1.207, 1.435, 0.919], [0.173, 1.187, -2.476], [1.324, -0.668, -3.961], [2.478, -2.491, -2.466]]}

Bonds of each atom but hydrogen, with their lengths:
O1: C2 1.214
C2: O1 1.214, N3 1.361, H12 1.099
N3: C2 1.361, C4 1.439, C6 1.450
C4: N3 1.439, S5 1.820, H13 1.084, H14 1.088
S5: C4 1.820, H15 1.338
C6: N3 1.450, C7 1.496, H16 1.094, H17 1.091
C7: C6 1.496, C8 1.367, S11 1.719
C8: C7 1.367, C9 1.423, H18 1.081
C9: C8 1.423, C10 1.365, H19 1.078
C10: C9 1.365, S11 1.713, H20 1.076
S11: C7 1.719, C10 1.713

Double bond: O1=C2
Aromatic bonds: C7:C8, C7:S11, C8:C9, C9:C10, C10:S11

SMILES: O=CN(CS)Cc1cccs1

---

{"atoms": ["N", "C", "C", "C", "C", "C", "C", "C", "C", "C", "C", "N", "C", "C", "H", "H", "H", "H", "H", "H", "H", "H", "H", "H", "H", "H"],
 "positions": [[2.641, 1.009, 2.24], [1.926, 1.61, 1.56], [0.988, 2.336, 0.699], [-0.315, 2.617, 1.406], [-1.419, 1.889, 1.232], [-1.498, 0.699, 0.344], [-2.089, -0.58, 0.845], [-0.602, -0.496, 0.62], [0.063, -1.193, -0.501], [-0.581, -1.477, -1.706], [0.126, -2.106, -2.721], [1.409, -2.468, -2.626], [2.019, -2.192, -1.471], [1.401, -1.566, -0.396], [0.825, 1.732, -0.193], [1.462, 3.266, 0.389], [-0.324, 3.456, 2.089], [-2.317, 2.174, 1.769], [-1.66, 0.904, -0.707], [-2.666, -1.181, 0.158], [-2.423, -0.609, 1.873], [0.001, -0.417, 1.516], [-1.62, -1.219, -1.865], [-0.362, -2.334, -3.659], [3.059, -2.488, -1.401], [1.957, -1.368, 0.511]]}

Bonds of each atom but hydrogen, with their lengths:
N1: C2 1.155
C2: N1 1.155, C3 1.466
C3: C2 1.466, C4 1.509, H15 1.090, H16 1.089
C4: C3 1.509, C5 1.334, H17 1.082
C5: C4 1.334, C6 1.487, H18 1.084
C6: C5 1.487, C7 1.495, C8 1.519, H19 1.083
C7: C6 1.495, C8 1.506, H20 1.080, H21 1.081
C8: C6 1.519, C7 1.506, C9 1.478, H22 1.083
C9: C8 1.478, C10 1.395, C14 1.393
C10: C9 1.395, C11 1.388, H23 1.082
C11: C10 1.388, N12 1.336, H24 1.082
N12: C11 1.336, C13 1.335
C13: N12 1.335, C14 1.389, H25 1.084
C14: C9 1.393, C13 1.389, H26 1.082

Double bond: C4=C5
Triple bond: N1#C2
Aromatic bonds: C9:C10, C9:C14, C10:C11, C11:N12, N12:C13, C13:C14

SMILES: N#CC/C=C\[C@@H]1C[C@H]1c1ccncc1

---

{"atoms": ["C", "C", "C", "C", "C", "C", "C", "O", "C", "H", "H", "H", "H", "H", "H", "H", "H", "H", "H"],
 "positions": [[-3.408, 1.139, 1.713], [-3.131, 0.784, 0.592], [-2.833, 0.369, -0.737], [-1.582, 0.218, -1.213], [-0.378, 0.445, -0.443], [0.855, 0.276, -0.942], [2.11, 0.509, -0.163], [2.937, -0.639, -0.115], [2.388, -1.659, 0.691], [-3.649, 1.455, 2.697], [-3.677, 0.17, -1.383], [-1.459, -0.098, -2.242], [-0.501, 0.766, 0.586], [0.982, -0.061, -1.966], [2.715, 1.28, -0.641], [1.863, 0.844, 0.851], [2.236, -1.306, 1.716], [3.102, -2.476, 0.697], [1.432, -2.016, 0.301]]}

Bonds of each atom but hydrogen, with their lengths:
C1: C2 1.208, H10 1.061
C2: C1 1.208, C3 1.424
C3: C2 1.424, C4 1.347, H11 1.081
C4: C3 1.347, C5 1.447, H12 1.083
C5: C4 1.447, C6 1.341, H13 1.085
C6: C5 1.341, C7 1.495, H14 1.085
C7: C6 1.495, O8 1.416, H15 1.090, H16 1.096
O8: C7 1.416, C9 1.411
C9: O8 1.411, H17 1.095, H18 1.085, H19 1.092

Double bonds: C3=C4, C5=C6
Triple bond: C1#C2

SMILES: C#C/C=C\C=C\COC